## Conformers (calculated, isolated molecules, atoms numbered as in the SMILES, hydrogens last, ±0.4 kJ/mol)

### CC(=O)NN1CCC(F)CC1

conformer,shape,relative energy (kJ/mol)
1,C1-C2-N4-N5 177°; C2-N4-N5-C6 65°; N4 on N5 equatorial; F9 on C8 equatorial,0.0
2,C1-C2-N4-N5 0°; C2-N4-N5-C6 -117°; N4 on N5 equatorial; F9 on C8 equatorial,0.7
3,C1-C2-N4-N5 175°; C2-N4-N5-C6 -85°; N4 on N5 equatorial; F9 on C8 axial,6.1
4,C1-C2-N4-N5 -172°; C2-N4-N5-C6 -154°; N4 on N5 equatorial; F9 on C8 equatorial,9.7
5,C1-C2-N4-N5 -2°; C2-N4-N5-C6 61°; N4 on N5 equatorial; F9 on C8 axial,17.8

### CSc1nc([Si](C)(C)C)cnc1CO

conformer,shape,relative energy (kJ/mol)
1,C1-S2-C3-N4 -1°; N4-C5-Si6-C7 180°; N11-C12-C13-O14 -1°; C12-C13-O14-H30 1°; hydrogen bond O14-H···N11 2.00 Å,0.0
2,C1-S2-C3-N4 -1°; N4-C5-Si6-C7 56°; N11-C12-C13-O14 -1°; C12-C13-O14-H30 1°; hydrogen bond O14-H···N11 2.00 Å,0.1
3,C1-S2-C3-N4 0°; N4-C5-Si6-C7 115°; N11-C12-C13-O14 1°; C12-C13-O14-H30 -1°; hydrogen bond O14-H···N11 2.00 Å,4.1
4,C1-S2-C3-N4 5°; N4-C5-Si6-C7 176°; N11-C12-C13-O14 -109°; C12-C13-O14-H30 -68°,12.5